# Conformers, calculated (isolated molecules, atoms numbered as in the SMILES, hydrogens last, ±0.1 kcal/mol)

## CP(C)[C@@H](O)[C@@H](O)C[Si](C)(C)C

{"conformer": "1", "shape": "C1-P2-C4-O5 60°; P2-C4-O5-H20 -175°; P2-C4-C6-O7 62°; C4-C6-O7-H22 -49°; C4-C6-C8-Si9 -171°", "relative_energy_kcal_per_mol": 0.00}
{"conformer": "2", "shape": "C1-P2-C4-O5 43°; P2-C4-O5-H20 86°; P2-C4-C6-O7 -68°; C4-C6-O7-H22 66°; C4-C6-C8-Si9 178°; hydrogen bond O5-H···O7 2.14 Å", "relative_energy_kcal_per_mol": 0.02}
{"conformer": "3", "shape": "C1-P2-C4-O5 -40°; P2-C4-O5-H20 83°; P2-C4-C6-O7 -69°; C4-C6-O7-H22 -175°; C4-C6-C8-Si9 62°; hydrogen bond O5-H···O7 2.21 Å", "relative_energy_kcal_per_mol": 0.34}
{"conformer": "4", "shape": "C1-P2-C4-O5 57°; P2-C4-O5-H20 -50°; P2-C4-C6-O7 -66°; C4-C6-O7-H22 -50°; C4-C6-C8-Si9 -176°", "relative_energy_kcal_per_mol": 0.53}
{"conformer": "5", "shape": "C1-P2-C4-O5 43°; P2-C4-O5-H20 85°; P2-C4-C6-O7 -65°; C4-C6-O7-H22 67°; C4-C6-C8-Si9 80°; hydrogen bond O5-H···O7 2.14 Å", "relative_energy_kcal_per_mol": 1.24}

## CP(C)[C@@H](O)[C@H](O)C[Si](C)(C)C

{"conformer": "1", "shape": "C1-P2-C4-O5 -53°; P2-C4-O5-H20 -73°; P2-C4-C6-O7 179°; C4-C6-O7-H22 47°; C4-C6-C8-Si9 174°; hydrogen bond O7-H···O5 2.16 Å", "relative_energy_kcal_per_mol": 0.00}
{"conformer": "2", "shape": "C1-P2-C4-O5 51°; P2-C4-O5-H20 165°; P2-C4-C6-O7 -173°; C4-C6-O7-H22 174°; C4-C6-C8-Si9 -163°; hydrogen bond O5-H···O7 2.07 Å", "relative_energy_kcal_per_mol": 0.48}
{"conformer": "3", "shape": "C1-P2-C4-O5 54°; P2-C4-O5-H20 56°; P2-C4-C6-O7 -177°; C4-C6-O7-H22 41°; C4-C6-C8-Si9 170°; hydrogen bond O7-H···O5 2.18 Å", "relative_energy_kcal_per_mol": 1.09}
{"conformer": "4", "shape": "C1-P2-C4-O5 -34°; P2-C4-O5-H20 82°; P2-C4-C6-O7 -68°; C4-C6-O7-H22 76°; C4-C6-C8-Si9 175°", "relative_energy_kcal_per_mol": 1.53}
{"conformer": "5", "shape": "C1-P2-C4-O5 52°; P2-C4-O5-H20 -72°; P2-C4-C6-O7 179°; C4-C6-O7-H22 48°; C4-C6-C8-Si9 60°; hydrogen bond O7-H···O5 2.18 Å", "relative_energy_kcal_per_mol": 1.69}

## CP(C)C[C@@H](O)[C@H](O)C1CC1

{"conformer": "1", "shape": "C1-P2-C4-C5 87°; P2-C4-C5-O6 -60°; C4-C5-O6-H21 171°; C4-C5-C7-O8 -177°; C5-C7-O8-H23 -178°; hydrogen bond O6-H···O8 2.16 Å", "relative_energy_kcal_per_mol": 0.00}
{"conformer": "2", "shape": "C1-P2-C4-C5 -175°; P2-C4-C5-O6 61°; C4-C5-O6-H21 -51°; C4-C5-C7-O8 -176°; C5-C7-O8-H23 44°; hydrogen bond O8-H···O6 2.14 Å", "relative_energy_kcal_per_mol": 0.44}
{"conformer": "3", "shape": "C1-P2-C4-C5 84°; P2-C4-C5-O6 62°; C4-C5-O6-H21 -51°; C4-C5-C7-O8 -176°; C5-C7-O8-H23 43°; hydrogen bond O8-H···O6 2.12 Å", "relative_energy_kcal_per_mol": 0.46}
{"conformer": "4", "shape": "C1-P2-C4-C5 173°; P2-C4-C5-O6 61°; C4-C5-O6-H21 171°; C4-C5-C7-O8 -174°; C5-C7-O8-H23 -173°; hydrogen bond O6-H···O8 2.15 Å", "relative_energy_kcal_per_mol": 0.51}
{"conformer": "5", "shape": "C1-P2-C4-C5 160°; P2-C4-C5-O6 -58°; C4-C5-O6-H21 47°; C4-C5-C7-O8 -176°; C5-C7-O8-H23 38°; hydrogen bond O8-H···O6 2.13 Å", "relative_energy_kcal_per_mol": 0.94}

## CP(C)C[C@@H](O)[C@@H](O)P(C)C

{"conformer": "1", "shape": "C1-P2-C4-C5 83°; P2-C4-C5-O6 56°; C4-C5-O6-H21 -40°; C4-C5-C7-O8 -66°; C5-C7-O8-H23 -47°; hydrogen bond O8-H···O6 2.18 Å", "relative_energy_kcal_per_mol": 0.00}
{"conformer": "2", "shape": "C1-P2-C4-C5 -174°; P2-C4-C5-O6 58°; C4-C5-O6-H21 -42°; C4-C5-C7-O8 -63°; C5-C7-O8-H23 -48°; hydrogen bond O8-H···O6 2.21 Å", "relative_energy_kcal_per_mol": 0.50}
{"conformer": "3", "shape": "C1-P2-C4-C5 -72°; P2-C4-C5-O6 173°; C4-C5-O6-H21 65°; C4-C5-C7-O8 179°; C5-C7-O8-H23 37°; hydrogen bond O8-H···O6 2.16 Å", "relative_energy_kcal_per_mol": 1.54}
{"conformer": "4", "shape": "C1-P2-C4-C5 -101°; P2-C4-C5-O6 48°; C4-C5-O6-H21 -67°; C4-C5-C7-O8 -66°; C5-C7-O8-H23 -50°; hydrogen bond O8-H···O6 2.22 Å", "relative_energy_kcal_per_mol": 1.64}
{"conformer": "5", "shape": "C1-P2-C4-C5 173°; P2-C4-C5-O6 66°; C4-C5-O6-H21 172°; C4-C5-C7-O8 55°; C5-C7-O8-H23 62°", "relative_energy_kcal_per_mol": 2.22}

## CP(C)C[C@@H](O)[C@@H](O)S

{"conformer": "1", "shape": "C1-P2-C4-C5 -165°; P2-C4-C5-O6 -63°; C4-C5-O6-H19 99°; C4-C5-C7-O8 -78°; C5-C7-O8-H21 64°; hydrogen bond O6-H···O8 2.11 Å", "relative_energy_kcal_per_mol": 0.00}
{"conformer": "2", "shape": "C1-P2-C4-C5 -163°; P2-C4-C5-O6 173°; C4-C5-O6-H19 -180°; C4-C5-C7-O8 177°; C5-C7-O8-H21 162°", "relative_energy_kcal_per_mol": 0.09}
{"conformer": "3", "shape": "C1-P2-C4-C5 172°; P2-C4-C5-O6 63°; C4-C5-O6-H19 176°; C4-C5-C7-O8 59°; C5-C7-O8-H21 173°", "relative_energy_kcal_per_mol": 0.13}
{"conformer": "4", "shape": "C1-P2-C4-C5 84°; P2-C4-C5-O6 62°; C4-C5-O6-H19 -48°; C4-C5-C7-O8 174°; C5-C7-O8-H21 54°", "relative_energy_kcal_per_mol": 0.15}
{"conformer": "5", "shape": "C1-P2-C4-C5 -40°; P2-C4-C5-O6 82°; C4-C5-O6-H19 173°; C4-C5-C7-O8 61°; C5-C7-O8-H21 174°", "relative_energy_kcal_per_mol": 1.82}

## CP(C)C[C@@H](O)[C@H](O)S(C)(=O)=O

{"conformer": "1", "shape": "C1-P2-C4-C5 101°; P2-C4-C5-O6 -176°; C4-C5-O6-H22 -175°; C4-C5-C7-O8 -71°; C5-C7-O8-H24 -32°; hydrogen bond O6-H···O12 2.02 Å; hydrogen bond O8-H···O6 2.12 Å", "relative_energy_kcal_per_mol": 0.00}
{"conformer": "2", "shape": "C1-P2-C4-C5 -73°; P2-C4-C5-O6 62°; C4-C5-O6-H22 -176°; C4-C5-C7-O8 -75°; C5-C7-O8-H24 -30°; hydrogen bond O6-H···O12 2.01 Å; hydrogen bond O8-H···O6 2.08 Å", "relative_energy_kcal_per_mol": 0.29}
{"conformer": "3", "shape": "C1-P2-C4-C5 -73°; P2-C4-C5-O6 173°; C4-C5-O6-H22 68°; C4-C5-C7-O8 -73°; C5-C7-O8-H24 -177°", "relative_energy_kcal_per_mol": 1.67}
{"conformer": "4", "shape": "C1-P2-C4-C5 -85°; P2-C4-C5-O6 65°; C4-C5-O6-H22 66°; C4-C5-C7-O8 67°; C5-C7-O8-H24 -78°; hydrogen bond O6-H···O11 2.05 Å; hydrogen bond O8-H···O12 2.26 Å", "relative_energy_kcal_per_mol": 2.26}
{"conformer": "5", "shape": "C1-P2-C4-C5 -176°; P2-C4-C5-O6 57°; C4-C5-O6-H22 -40°; C4-C5-C7-O8 -73°; C5-C7-O8-H24 -33°; hydrogen bond O8-H···O6 2.07 Å", "relative_energy_kcal_per_mol": 2.41}